# Bonds broken and formed, calculated (gas phase, 298.15 K, bond dissociation enthalpies in kJ/mol, ±2 kJ/mol)

C=CSC(C=C)CC + hydrogen sulfide, S -> C=CSC(S)C=C + ethane, CC; broken C-C in C=CSC(C=C)CC 299, S-H in hydrogen sulfide, S 380; formed C-S in C=CSC(S)C=C 232, C-H in ethane, CC 423; ΔH 679 - 655 = 24 kJ/mol

C=CSC(C=C)CC#N + ammonia, N -> C=CC(N)CC#N + C=CS; broken C-S in C=CSC(C=C)CC#N 225, N-H in ammonia, N 449; formed C-N in C=CC(N)CC#N 310, S-H in C=CS 340; ΔH 674 - 650 = 24 kJ/mol